Enthalpies of isomers, calculated (gas phase, 298.15 K):

C15H21FN2O2 (±1.3 kJ/mol)

isomer	enthalpy above the lowest of these (kJ/mol)
CN(COCc1ccccc1)[C@]1(/C=N/O)CCC[C@H]1F	0
CN(COCc1ccccc1)[C@]1(/C=N/O)CCC[C@@H]1F	1
CN(COCc1ccccc1)[C@]1(/C=N\O)CCC[C@H]1F	13
CN(COCc1ccccc1)[C@]1(/C=N\O)CCC[C@@H]1F	14

C6H9NO3 (±0.8 kJ/mol)

isomer	enthalpy above the lowest of these (kJ/mol)
NC(=O)CC(=O)/C=C/CO	0
NC(=O)CC(=O)/C=C\CO	6

C8H13NO (±0.8 kJ/mol)

isomer	enthalpy above the lowest of these (kJ/mol)
N#C[C@H]1CC[C@@H](CCO)C1	0
N#C[C@H]1CC[C@H](CCO)C1	0

C14H16O (±3 kJ/mol)

isomer	enthalpy above the lowest of these (kJ/mol)
CC(C)(C)c1cccc(-c2ccco2)c1	0
C=Cc1cc2ccc(C(C)(C)C)cc2o1	13

C8H8O (±0.8 kJ/mol)

isomer	enthalpy above the lowest of these (kJ/mol)
C=C/C=C/C(=O)C#CC	0
C=C/C=C\C(=O)C#CC	12

C6H6ClNO2S (±2 kJ/mol)

isomer	enthalpy above the lowest of these (kJ/mol)
CS(=O)(=O)c1cccnc1Cl	0
CS(=O)(=O)c1ncccc1Cl	13

C7H11NO2 (±1.9 kJ/mol)

isomer	enthalpy above the lowest of these (kJ/mol)
CC[C@](N)(O)c1ccco1	0
COc1ccc(CCO)[nH]1	35
C#CCC[C@H](N)OC(C)=O	65

C11H18N2O4S (±3 kJ/mol)

isomer	enthalpy above the lowest of these (kJ/mol)
CNc1cc(S(N)(=O)=O)ccc1O[C@H](C)CCO	0
CC(C)[C@H]1C[C@@H](O)CC[C@@H]1S(=O)(=O)c1ncon1	115
COC(=O)[C@H]1C[C@H](C[C@]2([N+](=O)[O-])CCSC2)CN1	181